Computed conformers (gas phase, atoms numbered as in the SMILES, hydrogens last, machine-learned potential, ±0.1 kcal/mol):

O[C@@H](F)c1cnc(Cl)c(C(F)(F)F)c1

conformer  shape                                                    energy above the lowest (kcal/mol)
1          H15-O1-C2-F3 70°; O1-C2-C4-C5 -152°; C7-C9-C10-F11 61°   0.00
2          H15-O1-C2-F3 -71°; O1-C2-C4-C5 -138°; C7-C9-C10-F11 61°  0.13

O[C@@H](/N=C/c1ccccn1)c1ccccc1

conformer  shape                                                                       energy above the lowest (kcal/mol)
1          H17-O1-C2-N3 -56°; O1-C2-N3-C4 -122°; N3-C4-C5-C6 0°; O1-C2-C11-C12 32°     0.00
2          H17-O1-C2-N3 -66°; O1-C2-N3-C4 -119°; N3-C4-C5-C6 -1°; O1-C2-C11-C12 -106°  0.19
3          H17-O1-C2-N3 -64°; O1-C2-N3-C4 -120°; N3-C4-C5-C6 -2°; O1-C2-C11-C12 86°    0.20
4          H17-O1-C2-N3 75°; O1-C2-N3-C4 5°; N3-C4-C5-C6 -4°; O1-C2-C11-C12 0°         0.38
5          H17-O1-C2-N3 32°; O1-C2-N3-C4 -139°; N3-C4-C5-C6 3°; O1-C2-C11-C12 -32°     0.70

O[C@@H](N[C@H]1CCCN1)c1nnc2ccccc2n1

conformer  shape                                                                                                      energy above the lowest (kcal/mol)
1          H19-O1-C2-N3 46°; O1-C2-N3-C4 -69°; C2-N3-C4-C5 -77°; O1-C2-C9-N10 101°; hydrogen bond O1-H···N8 1.92 Å    0.00
2          H19-O1-C2-N3 -87°; O1-C2-N3-C4 -66°; C2-N3-C4-C5 179°; O1-C2-C9-N10 148°; hydrogen bond O1-H···N18 2.18 Å  0.23
3          H19-O1-C2-N3 -77°; O1-C2-N3-C4 -64°; C2-N3-C4-C5 -175°; O1-C2-C9-N10 -27°                                  0.70
4          H19-O1-C2-N3 -110°; O1-C2-N3-C4 49°; C2-N3-C4-C5 160°; O1-C2-C9-N10 -17°; hydrogen bond O1-H···N10 1.98 Å  0.78
5          H19-O1-C2-N3 -81°; O1-C2-N3-C4 -63°; C2-N3-C4-C5 75°; O1-C2-C9-N10 141°; hydrogen bond O1-H···N18 2.25 Å   1.02

O[C@@H](NNc1nnsn1)c1ccc2ccccc2c1

conformer  shape                                                                                                                        energy above the lowest (kcal/mol)
1          H20-O1-C2-N3 64°; O1-C2-N3-N4 -56°; C2-N3-N4-C5 113°; N3-N4-C5-N6 163°; O1-C2-C10-C11 179°                                   0.00
2          H20-O1-C2-N3 61°; O1-C2-N3-N4 -77°; C2-N3-N4-C5 -90°; N3-N4-C5-N6 -165°; O1-C2-C10-C11 163°                                  0.25
3          H20-O1-C2-N3 36°; O1-C2-N3-N4 73°; C2-N3-N4-C5 -89°; N3-N4-C5-N6 -18°; O1-C2-C10-C11 165°                                    0.38
4          H20-O1-C2-N3 -67°; O1-C2-N3-N4 56°; C2-N3-N4-C5 -118°; N3-N4-C5-N6 -162°; O1-C2-C10-C11 29°; hydrogen bond N3-H···N9 2.26 Å  0.53
5          H20-O1-C2-N3 50°; O1-C2-N3-N4 73°; C2-N3-N4-C5 77°; N3-N4-C5-N6 -160°; O1-C2-C10-C11 -37°                                    0.54

O[C@@H](Nc1ncsn1)c1cc(Cl)ccc1C(F)(F)F

conformer  shape                                                                                                                           energy above the lowest (kcal/mol)
1          H20-O1-C2-N3 64°; O1-C2-N3-C4 -72°; C2-N3-C4-N5 -164°; O1-C2-C9-C10 -34°; C14-C15-C16-F17 113°; hydrogen bond O1-H···N8 2.18 Å  0.00
2          H20-O1-C2-N3 67°; O1-C2-N3-C4 -62°; C2-N3-C4-N5 174°; O1-C2-C9-C10 -6°; C14-C15-C16-F17 24°; hydrogen bond O1-H···N8 2.26 Å     0.19
3          H20-O1-C2-N3 63°; O1-C2-N3-C4 -74°; C2-N3-C4-N5 23°; O1-C2-C9-C10 -36°; C14-C15-C16-F17 114°; hydrogen bond O1-H···N5 2.14 Å    0.79
4          H20-O1-C2-N3 71°; O1-C2-N3-C4 -62°; C2-N3-C4-N5 -9°; O1-C2-C9-C10 -8°; C14-C15-C16-F17 25°                                      1.29
5          H20-O1-C2-N3 -45°; O1-C2-N3-C4 64°; C2-N3-C4-N5 -33°; O1-C2-C9-C10 -30°; C14-C15-C16-F17 -6°; hydrogen bond O1-H···N5 1.99 Å    2.43

O[C@@H](Nc1nn[nH]n1)C(F)F

conformer  shape                                                                                                    energy above the lowest (kcal/mol)
1          H12-O1-C2-N3 66°; O1-C2-N3-C4 -68°; C2-N3-C4-N5 22°; O1-C2-C9-F10 73°; hydrogen bond O1-H···N5 2.11 Å    0.00
2          H12-O1-C2-N3 51°; O1-C2-N3-C4 -142°; C2-N3-C4-N5 29°; O1-C2-C9-F10 -73°                                  1.03
3          H12-O1-C2-N3 -48°; O1-C2-N3-C4 53°; C2-N3-C4-N5 -29°; O1-C2-C9-F10 173°; hydrogen bond O1-H···N5 1.96 Å  1.21
4          H12-O1-C2-N3 48°; O1-C2-N3-C4 -143°; C2-N3-C4-N5 -159°; O1-C2-C9-F10 -72°                                1.25
5          H12-O1-C2-N3 -81°; O1-C2-N3-C4 -156°; C2-N3-C4-N5 -25°; O1-C2-C9-F10 -46°                                1.75